Geometry and vibrations, computed (isolated molecules, Å, at the energy minimum)

O=C(O)CCC(=O)SCc1ccncc1, C10H11NO3S

Vibrational wavenumbers, cm⁻¹: 13, 23, 36, 47, 54, 100, 130, 159, 223, 255, 292, 324, 346, 384, 479, 491, 499, 509, 527, 578, 623, 649, 677, 716, 742, 762, 820, 832, 843, 877, 886, 951, 980, 989, 1003, 1009, 1013, 1089, 1092, 1105, 1164, 1176, 1218, 1235, 1244, 1258, 1268, 1286, 1324, 1370, 1389, 1435, 1445, 1454, 1457, 1462, 1531, 1612, 1647, 1745, 1819, 3059, 3074, 3076, 3110, 3127, 3140, 3170, 3174, 3188, 3208, 3774
Zero-point energy: 5.441 eV
Entropy at 298.15 K (vibrations below 60 cm^-1 counted as 60): 512.9 J/(mol K)
Rotational constants (GHz): 1.279, 0.241, 0.223

26
O=C(O)CCC(=O)SCc1ccncc1
H -1.3573 -1.7145 0.1203
H 3.5107 -3.0988 2.2851
O -2.4598 1.7895 -2.6971
H 1.2482 1.7968 -1.6166
H -0.6110 3.1837 -0.5902
H 0.7565 -0.7527 4.2191
N 2.2058 -1.9207 3.3517
H 2.1042 -3.2401 0.2555
C -0.6015 2.8973 -1.6401
C 0.5320 -2.0243 1.0959
H -0.4297 -3.0938 -0.4980
H -0.7729 -0.7775 2.2646
O -2.7751 3.8062 -1.7733
O -0.9638 0.6815 0.0188
H -3.6633 3.6262 -2.1059
H -0.1655 3.7276 -2.1962
S 0.2670 -1.0910 -1.4923
C 0.1971 1.6284 -1.8575
C 1.0263 -1.2981 3.3240
C -2.0246 2.7371 -2.0974
C 0.1632 -1.3160 2.2334
C 2.5519 -2.5976 2.2520
H 0.1476 1.3025 -2.8960
C -0.3591 -2.0795 -0.1090
C -0.2883 0.5068 -0.9658
C 1.7612 -2.6793 1.1150

COP(=O)(OC)c1ccc([N+](=O)[O-])o1, C6H8NO6P

Vibrational wavenumbers, cm⁻¹: 27, 48, 57, 72, 84, 94, 106, 122, 164, 200, 221, 244, 282, 336, 349, 428, 465, 491, 549, 596, 617, 664, 757, 803, 826, 839, 871, 912, 955, 984, 1031, 1090, 1104, 1170, 1189, 1192, 1214, 1217, 1224, 1271, 1316, 1380, 1414, 1483, 1485, 1510, 1511, 1515, 1516, 1520, 1596, 1624, 3054, 3062, 3140, 3148, 3176, 3179, 3273, 3292
Zero-point energy: 4.219 eV
Entropy at 298.15 K (vibrations below 60 cm^-1 counted as 60): 517.8 J/(mol K)
Rotational constants (GHz): 1.215, 0.346, 0.333

22
COP(=O)(OC)c1ccc([N+](=O)[O-])o1
C -0.0960 1.7366 -1.9758
O -0.3378 0.5831 -1.3412
P -0.1096 -0.5055 1.1591
H 2.2533 -2.9097 0.3225
H 0.6851 3.6941 -1.4523
C 0.4991 2.0714 0.1136
C 2.0081 -1.9077 0.6546
C 0.0299 0.8000 -0.0429
H -1.8401 -1.7678 2.9236
O 0.4230 -0.0794 2.4478
N -0.3972 1.7808 -3.3782
O -0.8429 0.7728 -3.8988
O 0.5827 -1.7773 0.5325
H -1.7782 -2.8918 1.5375
C 0.4150 2.6958 -1.1631
H 2.3089 -1.7618 1.6884
H -3.2204 -1.8831 1.8058
C -2.1415 -1.9306 1.8916
O -1.6248 -0.8801 1.0552
H 2.5039 -1.1777 0.0166
O -0.1730 2.8476 -3.9353
H 0.8523 2.4904 1.0388